Conformers, computed (gas phase, atoms numbered as in the SMILES, hydrogens last, machine-learned potential, ±0.4 kJ/mol)

O=S(=O)(Nc1cnc2[nH]cnc2c1)[C@H]1C[C@@H](NO)CCC[C@@H]1F

conformer: shape | ΔE (kJ/mol)
- 1: O1-S2-N4-C5 54°; S2-N4-C5-C6 112°; O1-S2-C14-C15 51°; C15-C16-N17-O18 -75°; C16-N17-O18-H34 127° | 0.0
- 2: O1-S2-N4-C5 -36°; S2-N4-C5-C6 -133°; O1-S2-C14-C15 -62°; C15-C16-N17-O18 -166°; C16-N17-O18-H34 -126° | 1.5
- 3: O1-S2-N4-C5 170°; S2-N4-C5-C6 59°; O1-S2-C14-C15 -57°; C15-C16-N17-O18 49°; C16-N17-O18-H34 124° | 3.8
- 4: O1-S2-N4-C5 -32°; S2-N4-C5-C6 58°; O1-S2-C14-C15 -60°; C15-C16-N17-O18 -55°; C16-N17-O18-H34 -123° | 4.0
- 5: O1-S2-N4-C5 -147°; S2-N4-C5-C6 -121°; O1-S2-C14-C15 55°; C15-C16-N17-O18 -74°; C16-N17-O18-H34 127° | 6.0

C=CCOC(=O)[C@H](N)N(C)C

- 1: C1-C2-C3-O4 -1°; C2-C3-O4-C5 177°; C3-O4-C5-O6 0°; O4-C5-C7-N8 -151°; C5-C7-N8-H18 -40° | 0.0
- 2: C1-C2-C3-O4 -117°; C2-C3-O4-C5 -81°; C3-O4-C5-O6 0°; O4-C5-C7-N8 -150°; C5-C7-N8-H18 -161° | 0.1
- 3: C1-C2-C3-O4 -124°; C2-C3-O4-C5 -180°; C3-O4-C5-O6 0°; O4-C5-C7-N8 -151°; C5-C7-N8-H18 -41° | 0.2
- 4: C1-C2-C3-O4 -115°; C2-C3-O4-C5 -80°; C3-O4-C5-O6 1°; O4-C5-C7-N8 34°; C5-C7-N8-H18 -50° | 3.0
- 5: C1-C2-C3-O4 -5°; C2-C3-O4-C5 173°; C3-O4-C5-O6 1°; O4-C5-C7-N8 -164°; C5-C7-N8-H18 -24° | 4.4

CC[C@H]1COC[C@H]1C(=O)OC

- 1: C1-C2-C3-C4 63°; C6-C7-C8-O9 34°; C7-C8-O10-C11 -177° | 0.0
- 2: C1-C2-C3-C4 175°; C6-C7-C8-O9 -139°; C7-C8-O10-C11 178° | 2.9
- 3: C1-C2-C3-C4 64°; C6-C7-C8-O9 -141°; C7-C8-O10-C11 178° | 4.3
- 4: C1-C2-C3-C4 63°; C6-C7-C8-O9 82°; C7-C8-O10-C11 177° | 5.6
- 5: C1-C2-C3-C4 73°; C6-C7-C8-O9 159°; C7-C8-O10-C11 -177° | 6.8

CC[C@H]1COC[C@@H]1C(=O)OC

- 1: C1-C2-C3-C4 -178°; C6-C7-C8-O9 -69°; C7-C8-O10-C11 -179° | 0.0
- 2: C1-C2-C3-C4 63°; C6-C7-C8-O9 -92°; C7-C8-O10-C11 -177° | 2.3
- 3: C1-C2-C3-C4 72°; C6-C7-C8-O9 -45°; C7-C8-O10-C11 178° | 2.3
- 4: C1-C2-C3-C4 62°; C6-C7-C8-O9 119°; C7-C8-O10-C11 180° | 5.4

C=C[C@H](S/C=C/OC(F)(F)F)C(C)(C)C

- 1: C1-C2-C3-S4 -112°; C2-C3-S4-C5 64°; C3-S4-C5-C6 128°; C5-C6-O7-C8 158°; C6-O7-C8-F9 -60° | 0.0
- 2: C1-C2-C3-S4 -106°; C2-C3-S4-C5 75°; C3-S4-C5-C6 -106°; C5-C6-O7-C8 -167°; C6-O7-C8-F9 -60° | 0.5
- 3: C1-C2-C3-S4 -106°; C2-C3-S4-C5 74°; C3-S4-C5-C6 -114°; C5-C6-O7-C8 180°; C6-O7-C8-F9 59° | 0.8
- 4: C1-C2-C3-S4 -107°; C2-C3-S4-C5 73°; C3-S4-C5-C6 -110°; C5-C6-O7-C8 -2°; C6-O7-C8-F9 -60° | 4.7

C#CCC/N=C\C(=C)C

- 1: C2-C3-C4-N5 -178°; C3-C4-N5-C6 -145°; N5-C6-C7-C8 -46° | 0.0
- 2: C2-C3-C4-N5 69°; C3-C4-N5-C6 -119°; N5-C6-C7-C8 -61° | 0.4
- 3: C2-C3-C4-N5 -176°; C3-C4-N5-C6 -112°; N5-C6-C7-C8 55° | 1.9
- 4: C2-C3-C4-N5 68°; C3-C4-N5-C6 -107°; N5-C6-C7-C8 176° | 2.5